Bond dissociation enthalpy by substituent, computed (gas phase, 298.15 K, ±0.5 kcal/mol)

substituent	molecule	product	bond dissociation enthalpy (kcal/mol)
methyl	CCNC(=O)C(C)N	C[CH]C(=O)NCC + [NH2]	82.5
formyl	CC(N)C(=O)NCC=O	C[CH]C(=O)NCC=O + [NH2]	81.6
acetyl	CC(=O)CNC(=O)C(C)N	C[CH]C(=O)NCC(C)=O + [NH2]	81.5
hydroxy	CC(N)C(=O)NCO	C[CH]C(=O)NCO + [NH2]	82.0
tert-butyl	CC(N)C(=O)NCC(C)(C)C	C[CH]C(=O)NCC(C)(C)C + [NH2]	82.7

substituent	molecule	product	bond dissociation enthalpy (kcal/mol)
amino	C=Cc1cnc(N)nc1	C=Cc1[c]nc(N)nc1 + [H]	105.5
vinyl	C=Cc1cnc(C=C)nc1	C=Cc1[c]nc(C=C)nc1 + [H]	106.0
ethynyl	C#Cc1ncc(C=C)cn1	C#Cc1n[c]c(C=C)cn1 + [H]	105.5
hydroxy	C=Cc1cnc(O)nc1	C=Cc1[c]nc(O)nc1 + [H]	107.0
fluoro	C=Cc1cnc(F)nc1	C=Cc1[c]nc(F)nc1 + [H]	106.9

substituent	molecule	product	bond dissociation enthalpy (kcal/mol)
methylsulfonyl	CS(=O)(=O)C(N)C(=O)OCc1ccccc1	CS(=O)(=O)C(N)C([O])=O + [CH2]c1ccccc1	80.5
phenyl	NC(C(=O)OCc1ccccc1)c1ccccc1	NC(C([O])=O)c1ccccc1 + [CH2]c1ccccc1	78.2
trifluoromethyl	NC(C(=O)OCc1ccccc1)C(F)(F)F	NC(C([O])=O)C(F)(F)F + [CH2]c1ccccc1	79.1
fluoro	NC(F)C(=O)OCc1ccccc1	NC(F)C([O])=O + [CH2]c1ccccc1	79.2
acetamido	CC(=O)NC(N)C(=O)OCc1ccccc1	CC(=O)NC(N)C([O])=O + [CH2]c1ccccc1	77.2